## Conformers of C#CC[C@@H]1C=C[C@H](C#N)C=C1, calculated (gas phase, atoms numbered as in the SMILES, hydrogens last, from a machine-learned potential, ±0.1 kcal/mol)

conformer: shape | relative energy (kcal/mol)
- 1: C2-C3-C4-C5 -174° | 0.00
- 2: C2-C3-C4-C5 62° | 0.13